Conformers of COc1ccc(/C=C(/OC(F)(F)F)C2CC2)cc1, calculated (isolated molecules, atoms numbered as in the SMILES, hydrogens last, ±0.1 kcal/mol):

conformer,shape,ΔE (kcal/mol)
1,C1-O2-C3-C4 -178°; C5-C6-C7-C8 -31°; C7-C8-O9-C10 -88°; C8-O9-C10-F11 -53°; C7-C8-C14-C15 -43°,0.00
2,C1-O2-C3-C4 0°; C5-C6-C7-C8 -33°; C7-C8-O9-C10 -116°; C8-O9-C10-F11 172°; C7-C8-C14-C15 -116°,0.32
3,C1-O2-C3-C4 -179°; C5-C6-C7-C8 -33°; C7-C8-O9-C10 -127°; C8-O9-C10-F11 44°; C7-C8-C14-C15 -115°,0.36
4,C1-O2-C3-C4 180°; C5-C6-C7-C8 -147°; C7-C8-O9-C10 126°; C8-O9-C10-F11 -165°; C7-C8-C14-C15 113°,0.40
5,C1-O2-C3-C4 0°; C5-C6-C7-C8 40°; C7-C8-O9-C10 12°; C8-O9-C10-F11 -67°; C7-C8-C14-C15 111°,0.71